A relaxed molecule: computed positions (Å); atoms in the order of the SMILES, hydrogens last

atom x y z
O1 1.319 2.208 -2.829
N2 2.163 2.946 -2.334
O3 2.792 3.796 -2.954
C4 2.474 2.845 -0.926
C5 1.904 1.987 -0.064
C6 0.890 0.985 -0.272
C7 0.458 0.237 0.764
C8 -0.564 -0.802 0.713
C9 -0.853 -1.522 1.876
C10 -1.818 -2.522 1.888
C11 -2.492 -2.793 0.714
F12 -3.427 -3.754 0.710
C13 -2.240 -2.104 -0.461
C14 -1.275 -1.111 -0.455
H15 3.231 3.556 -0.645
H16 2.278 2.075 0.951
H17 0.494 0.859 -1.265
H18 0.900 0.408 1.741
H19 -0.315 -1.295 2.787
H20 -2.046 -3.082 2.782
H21 -2.794 -2.349 -1.354
H22 -1.078 -0.569 -1.369

Bonds of each atom but hydrogen, with their lengths:
O1: N2 1.226
N2: O1 1.226, O3 1.226, C4 1.445
O3: N2 1.226
C4: N2 1.445, C5 1.343, H15 1.076
C5: C4 1.343, C6 1.441, H16 1.085
C6: C5 1.441, C7 1.349, H17 1.076
C7: C6 1.349, C8 1.458, H18 1.086
C8: C7 1.458, C9 1.398, C14 1.402
C9: C8 1.398, C10 1.390, H19 1.082
C10: C9 1.390, C11 1.381, H20 1.079
C11: C10 1.381, F12 1.341, C13 1.385
F12: C11 1.341
C13: C11 1.385, C14 1.385, H21 1.079
C14: C8 1.402, C13 1.385, H22 1.081

Double bonds: O1=N2, C4=C5, C6=C7
Aromatic bonds: C8:C9, C8:C14, C9:C10, C10:C11, C11:C13, C13:C14

SMILES: O=[N+]([O-])/C=C\C=C\c1ccc(F)cc1